**Enthalpies of isomers of C11H14N6S, computed (isolated molecules, 298.15 K, machine-learned potential, ±0.3 kcal/mol)**

| isomer | enthalpy above the lowest of these (kcal/mol) |
| --- | --- |
| CCc1cnc(/C(SC)=C(/C)n2cnnn2)cn1 | 0.0 |
| CCc1cnc(/C(SC)=C(\C)n2cnnn2)cn1 | 1.0 |